Tautomers (computed, isolated molecules, 298.15 K, ±1.2 to 3 kJ/mol):

{"tautomer_a": "COCC(N=O)c1ccco1", "tautomer_b": "COCC(=NO)c1ccco1", "delta_h_a_to_b_kj_per_mol": -76.6, "delta_g_a_to_b_kj_per_mol": -72.3, "b_at_equilibrium": ">99"}
{"tautomer_a": "COCCC(CC#N)N=O", "tautomer_b": "COCCC(CC#N)=NO", "delta_h_a_to_b_kj_per_mol": -73.0, "delta_g_a_to_b_kj_per_mol": -75.1, "b_at_equilibrium": ">99"}
{"tautomer_a": "COCCC(F)N=O", "tautomer_b": "COCCC(F)=NO", "delta_h_a_to_b_kj_per_mol": -73.1, "delta_g_a_to_b_kj_per_mol": -73.4, "b_at_equilibrium": ">99"}
{"tautomer_a": "COCCC(N=O)c1ccc(C(F)(F)F)cc1", "tautomer_b": "COCCC(=NO)c1ccc(C(F)(F)F)cc1", "delta_h_a_to_b_kj_per_mol": -76.2, "delta_g_a_to_b_kj_per_mol": -74.2, "b_at_equilibrium": ">99"}
{"tautomer_a": "COCCCN=O", "tautomer_b": "COCCC=NO", "delta_h_a_to_b_kj_per_mol": -64.3, "delta_g_a_to_b_kj_per_mol": -63.5, "b_at_equilibrium": ">99"}
{"tautomer_a": "COCCN=O", "tautomer_b": "COCC=NO", "delta_h_a_to_b_kj_per_mol": -60.9, "delta_g_a_to_b_kj_per_mol": -59.9, "b_at_equilibrium": ">99"}